Computed electron affinities of radicals (isolated molecules, 298.15 K, ±0.5 kcal/mol)

radical,anion,electron affinity (kcal/mol)
N#C[C]1CCN(Br)C(=O)C1,N#C[C-]1CCN(Br)C(=O)C1,45.3
N#C[C]1CCN(C(=O)O)C(=O)C1,N#C[C-]1CCN(C(=O)O)C(=O)C1,50.6
N#CC1[CH]C(=O)N(Br)CC1,N#CC1[CH-]C(=O)N(Br)CC1,56.9
N#CC1[CH]C(=O)N(C(=O)O)CC1,N#CC1[CH-]C(=O)N(C(=O)O)CC1,73.6
N#CC1CCN(C([O])=O)C(=O)C1,N#CC1CCN(C(=O)[O-])C(=O)C1,90.9